## Proton affinity by substituent (computed, gas phase, 298.15 K, ±0.02 eV)

{"substituent": "hydroxymethyl", "molecule": "Cc1ccc(CC(=O)CO)cc1", "product": "Cc1ccc(CC(=[OH+])CO)cc1", "proton_affinity_ev": 8.825}
{"substituent": "H", "molecule": "Cc1ccc(CC=O)cc1", "product": "Cc1ccc(CC=[OH+])cc1", "proton_affinity_ev": 8.539}
{"substituent": "amino", "molecule": "Cc1ccc(CC(N)=O)cc1", "product": "Cc1ccc(CC(N)=[OH+])cc1", "proton_affinity_ev": 9.345}
{"substituent": "cyclobutyl", "molecule": "Cc1ccc(CC(=O)C2CCC2)cc1", "product": "Cc1ccc(CC(=[OH+])C2CCC2)cc1", "proton_affinity_ev": 9.103}
{"substituent": "2-thienyl", "molecule": "Cc1ccc(CC(=O)c2cccs2)cc1", "product": "Cc1ccc(CC(=[OH+])c2cccs2)cc1", "proton_affinity_ev": 9.359}
{"substituent": "4-fluorophenyl", "molecule": "Cc1ccc(CC(=O)c2ccc(F)cc2)cc1", "product": "Cc1ccc(CC(=[OH+])c2ccc(F)cc2)cc1", "proton_affinity_ev": 9.238}
{"substituent": "chloro", "molecule": "Cc1ccc(CC(=O)Cl)cc1", "product": "Cc1ccc(CC(=[OH+])Cl)cc1", "proton_affinity_ev": 8.179}
{"substituent": "vinyl", "molecule": "C=CC(=O)Cc1ccc(C)cc1", "product": "C=CC(=[OH+])Cc1ccc(C)cc1", "proton_affinity_ev": 9.074}
{"substituent": "methyl", "molecule": "CC(=O)Cc1ccc(C)cc1", "product": "CC(=[OH+])Cc1ccc(C)cc1", "proton_affinity_ev": 8.940}
{"substituent": "cyanomethyl", "molecule": "Cc1ccc(CC(=O)CC#N)cc1", "product": "Cc1ccc(CC(=[OH+])CC#N)cc1", "proton_affinity_ev": 8.370}
{"substituent": "mercapto", "molecule": "Cc1ccc(CC(=O)S)cc1", "product": "Cc1ccc(CC(=[OH+])S)cc1", "proton_affinity_ev": 8.771}
{"substituent": "2-furyl", "molecule": "Cc1ccc(CC(=O)c2ccco2)cc1", "product": "Cc1ccc(CC(=[OH+])c2ccco2)cc1", "proton_affinity_ev": 9.339}